**Calculated reaction enthalpies from bond strengths (isolated molecules, 298.15 K, bond dissociation enthalpies in kJ/mol, ±2 kJ/mol)**

NC(CO)C(=O)OCC1CC1 + ClCl (chlorine) → NCl + O=C(OCC1CC1)C(Cl)CO: ΔH 10.6 kJ/mol
  broken: N-C in NC(CO)C(=O)OCC1CC1 347.0, Cl-Cl in ClCl (chlorine) 242.0
  formed: N-Cl in NCl 256.4, C-Cl in O=C(OCC1CC1)C(Cl)CO 322.0